**Computed electron affinities of radicals (gas phase, 298.15 K, machine-learned potential, ±0.5 kcal/mol)**

| radical | anion | electron affinity (kcal/mol) |
| --- | --- | --- |
| [O]CC1CCN(Br)C1 | [O-]CC1CCN(Br)C1 | 53.0 |
| [O]CC1CCNC1 | [O-]CC1CCNC1 | 45.0 |
| OCC1CC[N]C1 | OCC1CC[N-]C1 | 30.7 |
| [O]CN1CCC(O)C1 | [O-]CN1CCC(O)C1 | 64.7 |
| [O]C1CCN(CO)C1 | [O-]C1CCN(CO)C1 | 60.9 |